## Calculated conformers of CS[N@]1C[C@H]1[S@](C)=O (gas phase, atoms numbered as in the SMILES, hydrogens last, from a machine-learned potential, ±0.4 kJ/mol)

{"conformer": "1", "shape": "C1-S2-N3-C4 -106°; C4-C5-S6-C7 128°", "energy_above_the_lowest_kj_per_mol": 0.0}
{"conformer": "2", "shape": "C1-S2-N3-C4 -147°; C4-C5-S6-C7 126°", "energy_above_the_lowest_kj_per_mol": 1.9}
{"conformer": "3", "shape": "C1-S2-N3-C4 -164°; C4-C5-S6-C7 127°", "energy_above_the_lowest_kj_per_mol": 2.0}
{"conformer": "4", "shape": "C1-S2-N3-C4 158°; C4-C5-S6-C7 -97°", "energy_above_the_lowest_kj_per_mol": 2.3}